Deprotonation enthalpies (computed, isolated molecules, 298.15 K, from a machine-learned potential, ±0.5 kcal/mol):

CC(C)(S)CCl:

ion formed: atom; deprotonation enthalpy (kcal/mol)
CC(C)([S-])CCl: S; 342.3

CC(C)(S)CN:

CC(C)([S-])CN: S; 347.8

CC(C)(S)CO:

CC(C)([S-])CO: S; 343.4
CC(C)(S)C[O-]: O; 368.2

CC(C)(S)C[N+](=O)[O-]:

CC(C)([S-])C[N+](=O)[O-]: S; 337.9
CC(C)(S)[CH-][N+](=O)[O-]: C; 346.6

CC(C)(S)Cc1ccccc1:

CC(C)([S-])Cc1ccccc1: S; 349.5

CC(C)C(C)(C)CCN:

CC(C)C(C)(C)CC[NH-]: N; 394.0

CC(C)C(C)(C)CCO:

CC(C)C(C)(C)CC[O-]: O; 373.3